Acidities of C=Cc1cc(Cl)n[nH]1, computed (gas phase, 298.15 K, from a machine-learned potential, ±0.5 kcal/mol)

{"ion_formed": "C=Cc1cc(Cl)n[n-]1", "atom": "N", "deprotonation_enthalpy_kcal_per_mol": 340.0}